Calculated proton affinities of CS(=O)(=O)C(N)C(=O)NCCl (gas phase, 298.15 K, ±0.5 kcal/mol)

ion formed: atom | proton affinity (kcal/mol)
- CS(=O)(=O)C(N)C(=[OH+])NCCl: O | 208.6
- CS(=O)(=O)C([NH3+])C(=O)NCCl: N | 207.3